## Proton affinities of O=C=CS (calculated, gas phase, 298.15 K, ±0.4 kcal/mol)

ion formed: atom | proton affinity (kcal/mol)
O=C=C[SH2+]: S | 177.6
[OH+]=C=CS: O | 154.8